Reaction thermochemistry (calculated, isolated molecules, 298.15 K, ±0.03 eV):

reaction: type; heat of reaction (eV)
COC(=O)CP(C)C1(O)CCCC1 + C ⇌ COC(C)=O + CP(C)C1(O)CCCC1: exchange of groups with methane; 0.227